## Reaction enthalpies from bond strengths (computed, isolated molecules, 298.15 K, bond dissociation enthalpies in kcal/mol, ±0.4 kcal/mol)

C=CCO (allyl alcohol) + O (water) → C=CC(O)O + [H][H] (hydrogen); broken C-H in C=CCO (allyl alcohol) 79.6, O-H in O (water) 118.6; formed C-O in C=CC(O)O 83.4, H-H in [H][H] (hydrogen) 104.1; ΔH 198.2 - 187.5 = 10.7 kcal/mol